Computed electron affinities of radicals (isolated molecules, 298.15 K, machine-learned potential, ±0.6 kcal/mol):

| radical | anion | electron affinity (kcal/mol) |
| --- | --- | --- |
| N[N]C1(NCc2cnc[nH]2)CCCC1CO | N[N-]C1(NCc2cnc[nH]2)CCCC1CO | 28.3 |
| [NH]NC1(NCc2cnc[nH]2)CCCC1CO | [NH-]NC1(NCc2cnc[nH]2)CCCC1CO | 31.1 |
| [CH2]C(=O)CC#CCc1ccc(OC)cc1 | [CH2-]C(=O)CC#CCc1ccc(OC)cc1 | 46.4 |
| COc1ccc(CC#C[CH]C(C)=O)cc1 | COc1ccc(CC#C[CH-]C(C)=O)cc1 | 47.3 |
| NNC1([N]Cc2cnc[nH]2)CCCC1CO | NNC1([N-]Cc2cnc[nH]2)CCCC1CO | 49.6 |
| [CH2]C(=O)c1cccc(N(C)C)c1CO | [CH2-]C(=O)c1cccc(N(C)C)c1CO | 58.1 |
| NNC1(NCC2=CN=C[N]2)CCCC1CO | NNC1(NCc2cnc[n-]2)CCCC1CO | 69.4 |